# Calculated conformers of C=C/C=C\C(=O)Br (isolated molecules, atoms numbered as in the SMILES, hydrogens last, ±0.4 kJ/mol)

conformer: shape | relative energy (kJ/mol)
- 1: C1-C2-C3-C4 -180°; C3-C4-C5-O6 -1° | 0.00
- 2: C1-C2-C3-C4 180°; C3-C4-C5-O6 -179° | 16.48
- 3: C1-C2-C3-C4 -38°; C3-C4-C5-O6 27° | 22.46
- 4: C1-C2-C3-C4 -39°; C3-C4-C5-O6 123° | 29.87

12
C=C/C=C\C(=O)Br conformer 1, 0.00 kJ/mol
C -2.007 1.245 0.274
C -0.931 0.460 0.421
C 0.002 0.270 -0.670
C 1.123 -0.481 -0.684
C 1.595 -1.260 0.466
O 1.127 -1.361 1.552
Br 3.250 -2.237 0.027
H -2.709 1.394 1.081
H -2.205 1.755 -0.660
H -0.739 -0.045 1.355
H -0.236 0.798 -1.588
H 1.730 -0.537 -1.573

12
C=C/C=C\C(=O)Br conformer 2, 16.48 kJ/mol
C -2.258 -0.673 -0.105
C -1.096 -0.081 0.206
C 0.118 -0.458 -0.490
C 1.396 -0.036 -0.395
C 2.065 0.967 0.442
O 3.226 1.213 0.362
Br 1.016 1.962 1.767
H -2.313 -1.434 -0.872
H -3.175 -0.407 0.400
H -1.064 0.675 0.972
H -0.035 -1.233 -1.235
H 2.121 -0.497 -1.053

12
C=C/C=C\C(=O)Br conformer 3, 22.46 kJ/mol
C 1.718 -0.270 0.822
C 1.348 -0.132 -0.456
C 0.136 0.497 -0.971
C -1.137 0.495 -0.526
C -1.635 -0.232 0.646
O -1.072 -0.576 1.631
Br -3.548 -0.668 0.420
H 2.670 -0.722 1.058
H 1.105 0.073 1.639
H 2.039 -0.453 -1.227
H 0.274 1.006 -1.919
H -1.898 0.980 -1.117

12
C=C/C=C\C(=O)Br conformer 4, 29.87 kJ/mol
C -0.065 -1.339 1.100
C 0.172 -1.323 -0.215
C 0.718 -0.175 -0.936
C 0.417 1.113 -0.731
C -0.568 1.643 0.238
O -0.343 2.422 1.102
Br -2.416 1.076 -0.104
H 0.157 -0.485 1.726
H -0.471 -2.216 1.581
H -0.004 -2.218 -0.798
H 1.454 -0.390 -1.702
H 0.948 1.892 -1.262